# Geometry, computed (gas phase, Å, at the energy minimum)

## Fc1nc(/N=N\c2nnns2)no1, C3FN7OS

13
Fc1nc(/N=N\c2nnns2)no1 C3FN7OS
F 1.0240 2.9691 0.8226
C 1.2622 1.8136 0.3072
N 0.4474 1.0785 -0.3571
C 1.2734 0.0130 -0.6272
N 0.9287 -1.0968 -1.4403
N -0.2202 -1.5764 -1.3860
C -1.1324 -1.1583 -0.3838
N -0.8771 -1.2799 0.8928
N -1.9680 -0.9448 1.6228
N -3.0008 -0.5939 0.9626
S -2.7234 -0.6757 -0.6974
N 2.5006 0.1083 -0.1945
O 2.4858 1.3433 0.4783

Rotational constants (GHz): 1.370, 0.529, 0.445

## O=C(C1CCCCC1)[C@H]1CCOC1, C11H18O2

31
O=C(C1CCCCC1)[C@H]1CCOC1 C11H18O2
O -1.2858 0.2497 -1.6145
C -0.4764 0.5068 -0.7496
C 0.1234 -0.5747 0.1258
C 1.3786 -1.1266 -0.5668
C 2.0277 -2.2198 0.2751
C 1.0379 -3.3383 0.5811
C -0.2165 -2.7929 1.2548
C -0.8644 -1.7009 0.4108
C -0.0083 1.9199 -0.4666
C -0.5206 2.9630 -1.4646
C -1.6096 3.6742 -0.6740
O -1.1257 3.6861 0.6631
C -0.6098 2.3915 0.8894
H 0.4359 -0.1172 1.0721
H 1.0786 -1.5361 -1.5355
H 2.0917 -0.3230 -0.7628
H 2.9022 -2.6160 -0.2426
H 2.3836 -1.7851 1.2139
H 1.5076 -4.0954 1.2104
H 0.7553 -3.8312 -0.3536
H 0.0494 -2.3837 2.2344
H -0.9301 -3.5980 1.4330
H -1.2022 -2.1123 -0.5422
H -1.7482 -1.3013 0.9113
H 1.0803 1.9141 -0.4041
H -0.8979 2.4932 -2.3696
H 0.2714 3.6637 -1.7202
H -1.7840 4.7037 -0.9729
H -2.5509 3.1165 -0.7272
H 0.1232 2.4535 1.6896
H -1.4166 1.7166 1.2022

Rotational constants (GHz): 1.916, 0.390, 0.386